Tautomers, computed (isolated molecules, 298.15 K, machine-learned potential, ±0.8 kcal/mol)

tautomer A                    tautomer B                    ΔH (A to B) (kcal/mol)  ΔG (A to B) (kcal/mol)  B at equilibrium (%)
C=CC(OC(O)=COc1ccccc1)C1CCC1  C=CC(OC(=O)COc1ccccc1)C1CCC1  -24.7                   -24.7                   >99